## Calculated electron affinities of radicals (isolated molecules, 298.15 K, machine-learned potential, ±0.6 kcal/mol)

radical: anion, electron affinity (kcal/mol)
[CH2]S(=O)(=O)c1cc2cccc(S)c2[nH]1: [CH2-]S(=O)(=O)c1cc2cccc(S)c2[nH]1, 61.6
CS(=O)(=O)c1cc2cccc([S])c2[nH]1: CS(=O)(=O)c1cc2cccc([S-])c2[nH]1, 65.1
CS(=O)(=O)C1=Cc2cccc(S)c2[N]1: CS(=O)(=O)c1cc2cccc(S)c2[n-]1, 77.8